Conformers of C#C[C@H]1C[C@H]2[C@H]1NCN2Cc1[nH]c(Br)cc1C(C)=O (calculated, isolated molecules, atoms numbered as in the SMILES, hydrogens last, ±0.1 kcal/mol):

conformer,shape,ΔE (kcal/mol)
1,C8-N9-C10-C11 171°; N9-C10-C11-N12 -21°; C15-C16-C17-C18 4°,0.00
2,C8-N9-C10-C11 172°; N9-C10-C11-N12 -23°; C15-C16-C17-C18 5°,0.00
3,C8-N9-C10-C11 76°; N9-C10-C11-N12 22°; C15-C16-C17-C18 -4°,0.47
4,C8-N9-C10-C11 -171°; N9-C10-C11-N12 30°; C15-C16-C17-C18 -1°,1.70